Bond strengths, computed (isolated molecules, 298.15 K, machine-learned potential, ±2 kJ/mol)

CC(C)C1CCCC1C#N:

bond: radicals formed | bond dissociation enthalpy (kJ/mol)
C-C: methyl radical, [CH3] + C[CH]C1CCCC1C#N | 371.0
C-C: isopropyl radical, C[CH]C + N#CC1[CH]CCC1 | 360.2
C-C: CC(C)C1[CH]CCC1 + [C]#N | 497.1
C-H: [CH2]C(C)C1CCCC1C#N + hydrogen atom, [H] | 426.4
C-H: C[C](C)C1CCCC1C#N + hydrogen atom, [H] | 406.6
C-H: CC(C)[C]1CCCC1C#N + hydrogen atom, [H] | 402.9
C-H: CC(C)C1[CH]CCC1C#N + hydrogen atom, [H] | 407.7
C-H: CC(C)C1C[CH]CC1C#N + hydrogen atom, [H] | 404.7
C-H: CC(C)C1CC[CH]C1C#N + hydrogen atom, [H] | 409.6
C-H: CC(C)C1CCC[C]1C#N + hydrogen atom, [H] | 370.2

CC(C)C1CCCC1C(C)(C)C:

C-C: methyl radical, [CH3] + C[CH]C1CCCC1C(C)(C)C | 363.6
C-C: isopropyl radical, C[CH]C + CC(C)(C)C1[CH]CCC1 | 344.9
C-C: CC(C)C1[CH]CCC1 + tert-butyl radical, C[C](C)C | 338.1
C-C: C[C](C)C1CCCC1C(C)C + methyl radical, [CH3] | 358.3
C-H: [CH2]C(C)C1CCCC1C(C)(C)C + hydrogen atom, [H] | 423.9
C-H: C[C](C)C1CCCC1C(C)(C)C + hydrogen atom, [H] | 402.3
C-H: CC(C)[C]1CCCC1C(C)(C)C + hydrogen atom, [H] | 397.3
C-H: CC(C)C1[CH]CCC1C(C)(C)C + hydrogen atom, [H] | 407.3
C-H: CC(C)C1C[CH]CC1C(C)(C)C + hydrogen atom, [H] | 408.7
C-H: CC(C)C1CC[CH]C1C(C)(C)C + hydrogen atom, [H] | 407.3
C-H: CC(C)C1CCC[C]1C(C)(C)C + hydrogen atom, [H] | 398.3
C-H: [CH2]C(C)(C)C1CCCC1C(C)C + hydrogen atom, [H] | 427.6

CC(C)C1CCCC1C(C)C:

C-C: methyl radical, [CH3] + C[CH]C1CCCC1C(C)C | 364.2
C-C: isopropyl radical, C[CH]C + CC(C)C1[CH]CCC1 | 348.2
C-H: [CH2]C(C)C1CCCC1C(C)C + hydrogen atom, [H] | 423.9
C-H: C[C](C)C1CCCC1C(C)C + hydrogen atom, [H] | 404.1
C-H: CC(C)[C]1CCCC1C(C)C + hydrogen atom, [H] | 401.6
C-H: CC(C)C1[CH]CCC1C(C)C + hydrogen atom, [H] | 406.0
C-H: CC(C)C1C[CH]CC1C(C)C + hydrogen atom, [H] | 406.5